## Computed deprotonation enthalpies (gas phase, 298.15 K, machine-learned potential, ±2 kJ/mol)

### O=P(O)(O)Oc1cccc(CO)c1

ion formed	atom	deprotonation enthalpy (kJ/mol)
O=P([O-])(O)Oc1cccc(CO)c1	O	1337.7

### COC(O)C=CC=O

ion formed	atom	deprotonation enthalpy (kJ/mol)
COC([O-])C=CC=O	O	1469.2

### COc1ncccc1OC(C)=O

ion formed	atom	deprotonation enthalpy (kJ/mol)
[CH2-]C(=O)Oc1cccnc1OC	C	1524.5